Tautomers (computed, isolated molecules, 298.15 K, ±3 kJ/mol)

tautomer A: tautomer B | ΔH (A to B) (kJ/mol) | ΔG (A to B) (kJ/mol) | B at equilibrium (%)
CC(=O)NC1CC(O)(F)SCN1: CC(O)=NC1CC(O)(F)SCN1 | 42 | 44 | <1
CC(=O)NC1CC(O)(F)SCN1: C=C(O)NC1CC(O)(F)SCN1 | 101 | 104 | <1
CC(=O)NC1CC1NCc1nnc[nH]1: C=C(O)NC1CC1NCc1ncn[nH]1 | 102 | 103 | <1
CC(=O)NC1CC1NCc1nnc[nH]1: CC(O)=NC1CC1NCc1nc[nH]n1 | 57 | 59 | <1
CC(=O)NC1CC1NCc1nnc[nH]1: CC(=O)NC1CC1NCc1nc[nH]n1 | 10 | 10 | 2
CC(=O)NC1CC1NCc1nnc[nH]1: CC(=O)NC1CC1NCc1ncn[nH]1 | -22 | -21 | >99